Computed reaction enthalpies from bond strengths (isolated molecules, 298.15 K, bond dissociation enthalpies in kJ/mol, machine-learned potential, ±2 kJ/mol)

Cc1ccc(CC(N)C#N)cc1 + chloromethane (CCl) → Cc1ccc(CC(C)C#N)cc1 + NCl: ΔH 80 kJ/mol
  broken: C-N in Cc1ccc(CC(N)C#N)cc1 332, C-Cl in chloromethane (CCl) 350
  formed: C-C in Cc1ccc(CC(C)C#N)cc1 346, N-Cl in NCl 256